Effects of one substituent, computed (gas phase, 298.15 K, machine-learned potential, ±2 kJ/mol)

**Bond dissociation enthalpy**

| substituent | molecule | product | bond dissociation enthalpy (kJ/mol) |
| --- | --- | --- | --- |
| isopropyl | CC(C)CN(C)C(=O)C[N+](=O)[O-] | [CH2]N(CC(C)C)C(=O)C[N+](=O)[O-] + [H] | 387 |
| methyl | CCN(C)C(=O)C[N+](=O)[O-] | [CH2]N(CC)C(=O)C[N+](=O)[O-] + [H] | 388 |
| dimethylamino | CN(C)CN(C)C(=O)C[N+](=O)[O-] | [CH2]N(CN(C)C)C(=O)C[N+](=O)[O-] + [H] | 391 |
| cyclobutyl | CN(CC1CCC1)C(=O)C[N+](=O)[O-] | [CH2]N(CC1CCC1)C(=O)C[N+](=O)[O-] + [H] | 391 |
| propargyl | C#CCCN(C)C(=O)C[N+](=O)[O-] | C#CCCN([CH2])C(=O)C[N+](=O)[O-] + [H] | 394 |
| methoxycarbonyl | COC(=O)CN(C)C(=O)C[N+](=O)[O-] | [CH2]N(CC(=O)OC)C(=O)C[N+](=O)[O-] + [H] | 394 |
| bromo | CN(CBr)C(=O)C[N+](=O)[O-] | [CH2]N(CBr)C(=O)C[N+](=O)[O-] + [H] | 399 |
| nitro | CN(C[N+](=O)[O-])C(=O)C[N+](=O)[O-] | [CH2]N(C[N+](=O)[O-])C(=O)C[N+](=O)[O-] + [H] | 403 |

| substituent | molecule | product | bond dissociation enthalpy (kJ/mol) |
| --- | --- | --- | --- |
| isopropyl | CC(C)CO[SiH2]CCO | CC(C)C[O] + OCC[SiH2] | 484 |
| H | CO[SiH2]CCO | C[O] + OCC[SiH2] | 484 |
| 4-chlorophenyl | OCC[SiH2]OCc1ccc(Cl)cc1 | OCC[SiH2] + [O]Cc1ccc(Cl)cc1 | 488 |
| acetoxy | CC(=O)OCO[SiH2]CCO | CC(=O)OC[O] + OCC[SiH2] | 489 |
| tert-butyl | CC(C)(C)CO[SiH2]CCO | CC(C)(C)C[O] + OCC[SiH2] | 489 |
| formyl | O=CCO[SiH2]CCO | [O]CC=O + OCC[SiH2] | 494 |
| oxiranyl | OCC[SiH2]OCC1CO1 | OCC[SiH2] + [O]CC1CO1 | 495 |
| 2-oxopropyl | CC(=O)CCO[SiH2]CCO | CC(=O)CC[O] + OCC[SiH2] | 498 |

**Proton affinity**

| substituent | molecule | product | proton affinity (kJ/mol) |
| --- | --- | --- | --- |
| methylsulfonyl | COC(=O)CC(=O)OCS(C)(=O)=O | COC(=O)CC(=[OH+])OCS(C)(=O)=O | 856 |
| hydroxy | COC(=O)CC(=O)OCO | COC(=O)CC(=[OH+])OCO | 868 |
| carboxy | COC(=O)CC(=O)OCC(=O)O | COC(=O)CC(=[OH+])OCC(=O)O | 874 |
| methoxycarbonyl | COC(=O)COC(=O)CC(=O)OC | COC(=O)COC(=[OH+])CC(=O)OC | 886 |
| vinyl | C=CCOC(=O)CC(=O)OC | C=CCOC(=[OH+])CC(=O)OC | 889 |
| phenyl | COC(=O)CC(=O)OCc1ccccc1 | COC(=O)CC(=[OH+])OCc1ccccc1 | 892 |
| tert-butyl | COC(=O)CC(=O)OCC(C)(C)C | COC(=O)CC(=[OH+])OCC(C)(C)C | 892 |
| benzyl | COC(=O)CC(=O)OCCc1ccccc1 | COC(=O)CC(=[OH+])OCCc1ccccc1 | 899 |